## Electron affinities of radicals (computed, isolated molecules, 298.15 K, machine-learned potential, ±1.9 kJ/mol)

| radical | anion | electron affinity (kJ/mol) |
| --- | --- | --- |
| COC(N)(CC[NH])OC | COC(N)(CC[NH-])OC | 120 |
| COC([NH])(CCN)OC | COC([NH-])(CCN)OC | 177 |
| [C]#CC(=C)C | [C-]#CC(=C)C | 295 |
| [C]#CCC(C)=CC1CO1 | [C-]#CCC(C)=CC1CO1 | 298 |
| [C]#CC(C)=C[SiH3] | [C-]#CC(C)=C[SiH3] | 325 |
| [C]#CC=C(C)C(=O)O | [C-]#CC=C(C)C(=O)O | 347 |
| C#CC=C(C)C([O])=O | C#CC=C(C)C(=O)[O-] | 355 |